# Conformers of C[C@@H](C[C@@H]1CO1)N=O (computed, isolated molecules, atoms numbered as in the SMILES, hydrogens last, machine-learned potential, ±0.1 kcal/mol)

| conformer | shape | energy above the lowest (kcal/mol) |
| --- | --- | --- |
| 1 | C1-C2-C3-C4 -176°; C2-C3-C4-C5 -94°; C1-C2-N7-O8 119° | 0.00 |
| 2 | C1-C2-C3-C4 -175°; C2-C3-C4-C5 142°; C1-C2-N7-O8 114° | 0.00 |
| 3 | C1-C2-C3-C4 -169°; C2-C3-C4-C5 139°; C1-C2-N7-O8 -117° | 0.09 |
| 4 | C1-C2-C3-C4 -67°; C2-C3-C4-C5 150°; C1-C2-N7-O8 -121° | 0.17 |
| 5 | C1-C2-C3-C4 -66°; C2-C3-C4-C5 -89°; C1-C2-N7-O8 121° | 1.10 |